Calculated effects of one substituent (gas phase, 298.15 K, ±0.02 eV)

Bond dissociation enthalpy:

substituent	molecule	product	bond dissociation enthalpy (eV)
methylsulfonyl	CS(=O)(=O)CC(N)CCl	CS(=O)(=O)C[CH]N + [CH2]Cl	3.393
nitro	NC(CCl)C[N+](=O)[O-]	N[CH]C[N+](=O)[O-] + [CH2]Cl	3.420
chloro	NC(CCl)CCl	N[CH]CCl + [CH2]Cl	3.452
methylthio	CSCC(N)CCl	CSC[CH]N + [CH2]Cl	3.506
amino	NCC(N)CCl	N[CH]CN + [CH2]Cl	3.541
acetamido	CC(=O)NCC(N)CCl	CC(=O)NC[CH]N + [CH2]Cl	3.551
formyl	NC(CCl)CC=O	N[CH]CC=O + [CH2]Cl	3.562
carboxy	NC(CCl)CC(=O)O	N[CH]CC(=O)O + [CH2]Cl	3.570
cyano	N#CCC(N)CCl	N#CC[CH]N + [CH2]Cl	3.572
methoxy	COCC(N)CCl	COC[CH]N + [CH2]Cl	3.576
methoxycarbonyl	COC(=O)CC(N)CCl	COC(=O)C[CH]N + [CH2]Cl	3.577
vinyl	C=CCC(N)CCl	C=CC[CH]N + [CH2]Cl	3.585
isopropyl	CC(C)CC(N)CCl	CC(C)C[CH]N + [CH2]Cl	3.586
cyclopropyl	NC(CCl)CC1CC1	N[CH]CC1CC1 + [CH2]Cl	3.597
H	CC(N)CCl	C[CH]N + [CH2]Cl	3.597
ethyl	CCCC(N)CCl	CCC[CH]N + [CH2]Cl	3.605
phenyl	NC(CCl)Cc1ccccc1	N[CH]Cc1ccccc1 + [CH2]Cl	3.609
aminomethyl	NCCC(N)CCl	N[CH]CCN + [CH2]Cl	3.623
hydroxy	NC(CO)CCl	N[CH]CO + [CH2]Cl	3.636
hydroxymethyl	NC(CCl)CCO	N[CH]CCO + [CH2]Cl	3.662

substituent	molecule	product	bond dissociation enthalpy (eV)
2-oxopropyl	C=CC(CC(C)=O)OC(=O)CCCO	[CH]=CC(CC(C)=O)OC(=O)CCCO + [H]	4.771
H	C=CCOC(=O)CCCO	[CH]=CCOC(=O)CCCO + [H]	4.843
cyclopropyl	C=CC(OC(=O)CCCO)C1CC1	[CH]=CC(OC(=O)CCCO)C1CC1 + [H]	4.852
dimethylamino	C=CC(OC(=O)CCCO)N(C)C	[CH]=CC(OC(=O)CCCO)N(C)C + [H]	4.860
formyl	C=CC(C=O)OC(=O)CCCO	[CH]=CC(C=O)OC(=O)CCCO + [H]	4.864
4-chlorophenyl	C=CC(OC(=O)CCCO)c1ccc(Cl)cc1	[CH]=CC(OC(=O)CCCO)c1ccc(Cl)cc1 + [H]	4.864
nitro	C=CC(OC(=O)CCCO)[N+](=O)[O-]	[CH]=CC(OC(=O)CCCO)[N+](=O)[O-] + [H]	4.885

Imine formation with methylamine with CN:

substituent	molecule	product	reaction enthalpy (eV)
cyano	CC(CC#N)CC=O	CN=CCC(C)CC#N + O	-0.234
nitro	CC(CC=O)C[N+](=O)[O-]	CN=CCC(C)C[N+](=O)[O-] + O	-0.232
formyl	CC(CC=O)CC=O	CN=CCC(C)CC=O + O	-0.217
silyl	CC(C[SiH3])CC=O	CN=CCC(C)C[SiH3] + O	-0.206
vinyl	C=CCC(C)CC=O	C=CCC(C)CC=NC + O	-0.205
H	CC(C)CC=O	CN=CCC(C)C + O	-0.201
isopropyl	CC(C)CC(C)CC=O	CN=CCC(C)CC(C)C + O	-0.198
cyclopropyl	CC(CC=O)CC1CC1	CN=CCC(C)CC1CC1 + O	-0.190
mercapto	CC(CS)CC=O	CN=CCC(C)CS + O	-0.184
ethynyl	C#CCC(C)CC=O	C#CCC(C)CC=NC + O	-0.181
hydroxymethyl	CC(CC=O)CCO	CN=CCC(C)CCO + O	-0.181
methylthio	CSCC(C)CC=O	CN=CCC(C)CSC + O	-0.179
methylsulfonyl	CC(CC=O)CS(C)(=O)=O	CN=CCC(C)CS(C)(=O)=O + O	-0.177
4-methoxyphenyl	COc1ccc(CC(C)CC=O)cc1	CN=CCC(C)Cc1ccc(OC)cc1 + O	-0.175
ethyl	CCCC(C)CC=O	CCCC(C)CC=NC + O	-0.167
isopropenyl	C=C(C)CC(C)CC=O	C=C(C)CC(C)CC=NC + O	-0.160
acetamido	CC(=O)NCC(C)CC=O	CN=CCC(C)CNC(C)=O + O	-0.159